Computed conformers of CCc1c[nH]c(O)n1 (isolated molecules, atoms numbered as in the SMILES, hydrogens last, machine-learned potential, ±0.4 kJ/mol)

| conformer | shape | energy above the lowest (kJ/mol) |
| --- | --- | --- |
| 1 | C1-C2-C3-C4 -117°; N5-C6-O7-H16 180° | 0.0 |
| 2 | C1-C2-C3-C4 117°; N5-C6-O7-H16 -2° | 27.0 |

16
CCc1c[nH]c(O)n1 conformer 1, 0.0 kJ/mol
C -1.10 -1.89 -0.91
C -1.36 -0.86 0.18
C -0.23 0.09 0.34
C 0.58 0.29 1.42
N 1.48 1.27 1.04
C 1.17 1.59 -0.23
O 1.88 2.53 -0.87
N 0.16 0.92 -0.70
H -1.96 -2.53 -1.06
H -0.88 -1.39 -1.85
H -0.25 -2.52 -0.65
H -2.26 -0.29 -0.07
H -1.55 -1.36 1.13
H 0.59 -0.15 2.40
H 2.22 1.68 1.58
H 1.50 2.60 -1.75

16
CCc1c[nH]c(O)n1 conformer 2, 27.0 kJ/mol
C 2.43 -0.03 0.24
C 1.31 -1.05 0.06
C -0.03 -0.40 -0.04
C -0.90 -0.40 -1.08
N -1.98 0.38 -0.66
C -1.69 0.78 0.60
O -2.51 1.55 1.34
N -0.54 0.35 1.01
H 2.24 0.59 1.11
H 3.39 -0.53 0.36
H 2.49 0.63 -0.63
H 1.47 -1.65 -0.83
H 1.30 -1.73 0.91
H -0.87 -0.85 -2.06
H -2.82 0.56 -1.18
H -3.29 1.78 0.84